**Calculated heats of reaction (gas phase, 298.15 K, from a machine-learned potential, ±0.03 eV)**

reaction,type,heat of reaction (eV),Gibbs energy of reaction (eV)
O=C(NCF)OCF + ClCl → O=C(NCF)OC(F)Cl + Cl,chlorination of a saturated carbon,-1.212,-1.181
O=C(NCF)OCF + ClCl → O=C(NC(F)Cl)OCF + Cl,chlorination of a saturated carbon,-1.223,-1.198
O=C(NCF)OCO + ClCl → O=C(NC(F)Cl)OCO + Cl,chlorination of a saturated carbon,-1.230,-1.207
O=C(NCF)OCO → O=COC(=O)NCF + [H][H],loss of hydrogen from the alcohol,0.690,0.285
O=C(NCF)OCS + O → O=C(O)NCF + OCS,hydrolysis of the C(=O)-O bond,0.132,0.064
O=C(NCF)OCS + O → NCF + O=C(O)OCS,hydrolysis of the C(=O)-N bond,0.203,0.164
O=C(NCO)OCCO + ClCl → O=C(NCO)OC(Cl)CO + Cl,chlorination of a saturated carbon,-1.333,-1.297
O=C(NCO)OCCO → C=COC(=O)NCO + O,loss of water,0.364,-0.124
O=C(NCO)OCCl + O → O=C(O)NCO + OCCl,hydrolysis of the C(=O)-O bond,-0.063,-0.109
O=C(NCO)OCCl → O=CNC(=O)OCCl + [H][H],loss of hydrogen from the alcohol,0.444,0.068
O=C(NCO)OCO + ClCl → O=C(NC(O)Cl)OCO + Cl,chlorination of a saturated carbon,-1.339,-1.297
O=C(NCO)OCO + O → O=C(O)NCO + OCO,hydrolysis of the C(=O)-O bond,0.154,0.103
O=C(NCO)OCS + O → NCO + O=C(O)OCS,hydrolysis of the C(=O)-N bond,0.386,0.334
O=C(NCO)OCS + ClCl → O=C(NCO)OC(S)Cl + Cl,chlorination of a saturated carbon,-1.093,-1.071
O=C(NCO)OC[N+](=O)[O-] + ClCl → O=C(NC(O)Cl)OC[N+](=O)[O-] + Cl,chlorination of a saturated carbon,-1.302,-1.252
O=C(NCO)OC[N+](=O)[O-] + 3 [H][H] → NCOC(=O)NCO + 2 O,reduction of the nitro group with hydrogen,-4.785,-4.648
O=C(NCO)OCc1ccccc1 + O → O=C(O)NCO + OCc1ccccc1,hydrolysis of the C(=O)-O bond,0.170,0.076
O=C(NCO)OCc1ccccc1 → O=CNC(=O)OCc1ccccc1 + [H][H],loss of hydrogen from the alcohol,0.432,0.036
O=C(NCS)OCBr + ClCl → O=C(NCS)OC(Cl)Br + Cl,chlorination of a saturated carbon,-1.073,-1.044
O=C(NCS)OCBr + O → NCS + O=C(O)OCBr,hydrolysis of the C(=O)-N bond,0.384,0.317
O=C(NCS)OCC(F)(F)F + C → CC(F)(F)F + COC(=O)NCS,exchange of groups with methane,-0.052,-0.138
O=C(NCS)OCC(F)(F)F + O → NCS + O=C(O)OCC(F)(F)F,hydrolysis of the C(=O)-N bond,0.382,0.305
O=C(NCS)OCC1CC1 + O → NCS + O=C(O)OCC1CC1,hydrolysis of the C(=O)-N bond,0.346,0.273
O=C(NCS)OCC1CC1 + O → O=C(O)NCS + OCC1CC1,hydrolysis of the C(=O)-O bond,0.178,0.099